Calculated acidities (isolated molecules, 298.15 K, ±0.4 kcal/mol)

**CC(CO)c1ccco1**

ion formed	atom	deprotonation enthalpy (kcal/mol)
CC(C[O-])c1ccco1	O	371.0

**CC(F)CO**

ion formed	atom	deprotonation enthalpy (kcal/mol)
CC(F)C[O-]	O	371.4

**CC(S)CO**

ion formed	atom	deprotonation enthalpy (kcal/mol)
CC([S-])CO	S	343.9
CC(S)C[O-]	O	369.3

**CCC(Br)CO**

ion formed	atom	deprotonation enthalpy (kcal/mol)
CCC(Br)C[O-]	O	364.8

**CCCC(Br)CO**

ion formed	atom	deprotonation enthalpy (kcal/mol)
CCCC(Br)C[O-]	O	364.5

**CCCC(CO)SC**

ion formed	atom	deprotonation enthalpy (kcal/mol)
CCCC(C[O-])SC	O	369.6

**CCCC(N)CO**

ion formed	atom	deprotonation enthalpy (kcal/mol)
CCCC(N)C[O-]	O	372.6
CCCC([NH-])CO	N	381.0

**CN(C)CC(CN)CO**

ion formed	atom	deprotonation enthalpy (kcal/mol)
CN(C)CC(CN)C[O-]	O	374.4

**COC(CO)CCC#N**

ion formed	atom	deprotonation enthalpy (kcal/mol)
COC(C[O-])CCC#N	O	362.7
COC(CO)C[CH-]C#N	C	367.8

**COC(CO)CO**

ion formed	atom	deprotonation enthalpy (kcal/mol)
COC(C[O-])CO	O	359.4

**COC(CO)CSC**

ion formed	atom	deprotonation enthalpy (kcal/mol)
COC(C[O-])CSC	O	367.8